**Bonds broken and formed, computed (isolated molecules, 298.15 K, bond dissociation enthalpies in kJ/mol, ±3 kJ/mol)**

CCOC(=O)c1cccc(C(N)=O)c1 + Cl -> CCOC(=O)c1cc(Cl)cc(C(N)=O)c1 + [H][H]
Broken: C-H in CCOC(=O)c1cccc(C(N)=O)c1 473.2, Cl-H in Cl 431.1
Formed: C-Cl in CCOC(=O)c1cc(Cl)cc(C(N)=O)c1 403.3, H-H in [H][H] 435.4
ΔH = 904.3 - 838.7 = 65.6 kJ/mol